Calculated isomers (isolated molecules, 298.15 K)

C10H19NO (±0.9 kJ/mol)

isomer: relative enthalpy (kJ/mol)
- C=C[C@@H](OC/C=C/CN)C(C)C: 0.0
- C=C[C@@H](OC/C=C\CN)C(C)C: 5.1

C12H22N2O3S2 (±3 kJ/mol)

- CC(=O)N[C@@H]1SC[C@]1(C)NS(=O)(=O)C1CCCCC1: 0.0
- CCO[C@@H]1CC[C@@]2(C(=O)OC)SCS[C@@H]2NC[C@@H]1N: 96.6
- CS(=O)(=O)[C@@H]1C[C@@H](CO[C@H]2CCS2)[C@H]2CCN[C@H]2N1: 167.5

C10H14O (±2 kJ/mol)

- CC(C)[C@H]1C=C[C@@H](C=O)C=C1: 0.0
- CC/C=C/C=C/C=C/[C@@H]1CO1: 143.9
- C#CC[C@@H](C=C)C[C@H](O)C=C: 191.0

C14H15FN2O (±3 kJ/mol)

- CC(=O)NCNc1cc2cccc(F)c2cc1C: 0.0
- Cc1cc(F)cc2c1[C@@H](OCn1ccnc1)CC2: 120.4
- C/C=C/c1c(F)cn(C)c1OCc1ccccn1: 244.5